# Calculated conformers (gas phase, atoms numbered as in the SMILES, hydrogens last, machine-learned potential, ±0.004 eV)

## CN(C)[C@@H]1C[C@@H]2CNCC[C@H]2c2nn[nH]c21

conformer: shape, energy above the lowest (eV)
1: C1-N2-C4-C5 55°; C5 on C6 equatorial; C12 on C11 equatorial, 0.000
2: C1-N2-C4-C5 -156°; C5 on C6 equatorial; C12 on C11 equatorial, 0.103
3: C1-N2-C4-C5 -34°; C5 on C6 equatorial; C12 on C11 equatorial, 0.213
4: C1-N2-C4-C5 56°, 0.256

## CN(C)[C@@H]1C[C@H]2CNCC[C@@H]2c2nn[nH]c21

1: C1-N2-C4-C5 -70°; C5 on C6 equatorial; C12 on C11 equatorial, 0.000
2: C1-N2-C4-C5 65°; C5 on C6 equatorial; C12 on C11 equatorial, 0.096
3: C1-N2-C4-C5 -77°; C5 on C6 equatorial; C12 on C11 equatorial, 0.101
4: C1-N2-C4-C5 57°, 0.267
5: C1-N2-C4-C5 57°, 0.270

## C(#CCc1ccccc1)COc1ccccc1

1: C2-C3-C4-C5 -24°; C1-C10-O11-C12 -68°; C10-O11-C12-C13 177°, 0.000
2: C2-C3-C4-C5 29°; C1-C10-O11-C12 69°; C10-O11-C12-C13 3°, 0.000
3: C2-C3-C4-C5 36°; C1-C10-O11-C12 67°; C10-O11-C12-C13 5°, 0.003
4: C2-C3-C4-C5 -20°; C1-C10-O11-C12 62°; C10-O11-C12-C13 17°, 0.010
5: C2-C3-C4-C5 86°; C1-C10-O11-C12 -72°; C10-O11-C12-C13 2°, 0.067

## C=C[C@@H]1NC[C@@H](C)C[C@@]1(Cl)C(=O)OC

1: C1-C2-C3-N4 -132°; C8-C9-C11-O12 57°; C9-C11-O13-C14 -177°; C2 on C3 equatorial; C7 on C6 equatorial; Cl10 on C9 axial; C11 on C9 equatorial, 0.000
2: C1-C2-C3-N4 -13°; C8-C9-C11-O12 56°; C9-C11-O13-C14 -179°; C2 on C3 equatorial; C7 on C6 equatorial; Cl10 on C9 axial; C11 on C9 equatorial, 0.005
3: C1-C2-C3-N4 -127°; C8-C9-C11-O12 -115°; C9-C11-O13-C14 178°; C2 on C3 equatorial; C7 on C6 equatorial; Cl10 on C9 axial; C11 on C9 equatorial, 0.028
4: C1-C2-C3-N4 -129°; C8-C9-C11-O12 55°; C9-C11-O13-C14 -177°; C2 on C3 equatorial; C7 on C6 equatorial; Cl10 on C9 axial; C11 on C9 equatorial, 0.038
5: C1-C2-C3-N4 129°; C8-C9-C11-O12 -109°; C9-C11-O13-C14 180°; C2 on C3 equatorial; C7 on C6 equatorial; Cl10 on C9 axial; C11 on C9 equatorial, 0.058